# Conformers, computed (gas phase, atoms numbered as in the SMILES, hydrogens last, ±0.4 kJ/mol)

## COC(=O)c1ccc2cccc([N+](=O)[O-])c2c1

conformer: shape | ΔE (kJ/mol)
1: C1-O2-C3-O4 0°; O2-C3-C5-C6 180°; C11-C12-N13-O14 -36° | 0.0
2: C1-O2-C3-O4 0°; O2-C3-C5-C6 1°; C11-C12-N13-O14 37° | 2.9

## COC(=O)c1cccc2ccc(C#N)cc12

1: C1-O2-C3-O4 2°; O2-C3-C5-C6 20° | 0.0
2: C1-O2-C3-O4 0°; O2-C3-C5-C6 154° | 4.2

## COC(=O)c1cccc2ccc(C(C)(C)C)cc12

1: C1-O2-C3-O4 -2°; O2-C3-C5-C6 -23°; C11-C12-C13-C14 -180° | 0.0
2: C1-O2-C3-O4 -2°; O2-C3-C5-C6 -21°; C11-C12-C13-C14 -119° | 2.9
3: C1-O2-C3-O4 0°; O2-C3-C5-C6 -149°; C11-C12-C13-C14 180° | 5.1

## COC(=O)c1cccc2ccc(C(C)C)cc12

1: C1-O2-C3-O4 2°; O2-C3-C5-C6 24°; C11-C12-C13-C14 65° | 0.0
2: C1-O2-C3-O4 0°; O2-C3-C5-C6 -8°; C11-C12-C13-C14 63° | 0.1
3: C1-O2-C3-O4 -2°; O2-C3-C5-C6 -22°; C11-C12-C13-C14 -115° | 1.1
4: C1-O2-C3-O4 0°; O2-C3-C5-C6 150°; C11-C12-C13-C14 62° | 5.1
5: C1-O2-C3-O4 1°; O2-C3-C5-C6 -150°; C11-C12-C13-C14 -118° | 6.6

## COC(=O)c1cccc2ccc(C(F)(F)F)cc12

1: C1-O2-C3-O4 -1°; O2-C3-C5-C6 -21°; C11-C12-C13-F14 178° | 0.0
2: C1-O2-C3-O4 -1°; O2-C3-C5-C6 152°; C11-C12-C13-F14 60° | 4.0

## COC(=O)c1cccc2ccc(C)cc12

1: C1-O2-C3-O4 -2°; O2-C3-C5-C6 -20° | 0.0
2: C1-O2-C3-O4 -1°; O2-C3-C5-C6 150° | 5.3